Deprotonation enthalpies of O=CC[SiH3] (calculated, gas phase, 298.15 K, ±0.4 kcal/mol)

ion formed: atom | deprotonation enthalpy (kcal/mol)
O=C[CH-][SiH3]: C | 351.4